## Reaction enthalpies from bond strengths (calculated, gas phase, 298.15 K, bond dissociation enthalpies in kcal/mol, machine-learned potential, ±0.5 kcal/mol)

N#CCCCC(=O)O + F → O=C(O)CF + CCC#N: ΔH 17.5 kcal/mol
  broken: C-C in N#CCCCC(=O)O 88.1, F-H in F 136.3
  formed: C-F in O=C(O)CF 104.0, C-H in CCC#N 102.9

CSCCCBr + BrBr → CSCCC(Br)Br + Br: ΔH -8.6 kcal/mol
  broken: C-H in CSCCCBr 99.1, Br-Br in BrBr 46.0
  formed: C-Br in CSCCC(Br)Br 66.5, H-Br in Br 87.2